## Computed enthalpies of homolysis of O=CN(CF)CC(F)F (gas phase, 298.15 K, ±0.02 eV)

bond: radicals formed, enthalpy of homolysis (eV)
C-F: O=CN(CF)C[CH]F + [F], 5.224
C-F: [CH2]N(C=O)CC(F)F + [F], 4.710
C-H: O=CN(CF)C[C](F)F + [H], 4.415
C-N: O=C[N]CC(F)F + [CH2]F, 4.344
C-H: O=CN([CH]F)CC(F)F + [H], 4.321
C-H: O=CN([CH]C(F)F)CF + [H], 4.223
C-N: O=C[N]CF + [CH2]C(F)F, 4.182
C-H: O=[C]N(CF)CC(F)F + [H], 4.136
C-N: [CH]=O + FC[N]CC(F)F, 4.065
C-C: [CH2]N(C=O)CF + F[CH]F, 3.831